**Elephant cut from zinc sulfide, Zn21S21, heated, 1.5 ps at each temperature, computed**

temperature (K),bonds left from before heating,pieces,outcome
300,98%,1,bends but holds
700,94%,1,bends but holds
1100,85%,1,rearranges
1600,83%,1,rearranges
2200,65%,1,loses its order